Molecules relaxed and distorted: calculated positions (Å); atoms in the order of the SMILES, hydrogens last

**CC/C=C/C=N/CN**

Relaxed:
atom  x (Å)   y (Å)   z (Å)
C1    -2.132  -2.921  1.011
C2    -1.748  -1.547  1.556
C3    -1.166  -0.671  0.495
C4    0.070   -0.158  0.514
C5    0.578   0.675   -0.564
N6    1.755   1.163   -0.545
C7    2.135   1.993   -1.682
N8    2.574   3.315   -1.295
H9    -2.851  -2.827  0.197
H10   -2.583  -3.536  1.788
H11   -1.257  -3.442  0.627
H12   -2.636  -1.066  1.970
H13   -1.031  -1.651  2.371
H14   -1.802  -0.457  -0.361
H15   0.743   -0.347  1.342
H16   -0.108  0.865   -1.400
H17   2.961   1.496   -2.189
H18   1.309   2.097   -2.393
H19   3.355   3.237   -0.656
H20   1.835   3.784   -0.788

0.515 eV higher:
atom  x (Å)   y (Å)   z (Å)
C1    -2.124  -2.955  1.037
C2    -1.764  -1.543  1.554
C3    -1.137  -0.646  0.465
C4    0.052   -0.148  0.531
C5    0.621   0.657   -0.554
N6    1.753   1.143   -0.495
C7    2.163   2.009   -1.652
N8    2.572   3.354   -1.314
H9    -2.903  -2.842  0.216
H10   -2.588  -3.545  1.795
H11   -1.298  -3.449  0.657
H12   -2.618  -1.041  1.950
H13   -1.020  -1.632  2.371
H14   -1.803  -0.480  -0.319
H15   0.753   -0.342  1.356
H16   -0.094  0.880   -1.405
H17   2.938   1.560   -2.164
H18   1.316   2.085   -2.388
H19   3.339   3.242   -0.663
H20   1.831   3.783   -0.795

**C=C[C@H]1C(=O)NC(=O)[C@@H]1C#CC**

Relaxed:
atom  x (Å)   y (Å)   z (Å)
C1    0.413   -1.756  -2.016
C2    0.763   -0.474  -2.097
C3    0.461   0.557   -1.054
C4    0.054   1.893   -1.664
O5    0.531   2.432   -2.629
N6    -0.957  2.411   -0.877
C7    -1.385  1.576   0.142
O8    -2.197  1.858   0.979
C9    -0.666  0.237   -0.059
C10   -0.241  -0.382  1.186
C11   0.131   -0.888  2.215
C12   0.565   -1.494  3.469
H13   -0.124  -2.154  -1.165
H14   0.671   -2.447  -2.804
H15   1.317   -0.108  -2.952
H16   1.375   0.773   -0.491
H17   -1.346  3.328   -1.023
H18   -1.401  -0.404  -0.556
H19   1.642   -1.399  3.589
H20   0.082   -1.006  4.313
H21   0.310   -2.552  3.493

7.176 eV higher:
atom  x (Å)   y (Å)   z (Å)
C1    0.523   -1.760  -2.146
C2    0.826   -0.522  -2.070
C3    0.619   0.588   -1.113
C4    -0.004  1.885   -1.697
O5    0.601   2.508   -2.636
N6    -0.902  2.425   -0.932
C7    -1.609  1.458   0.060
O8    -2.176  1.692   1.007
C9    -0.640  0.251   0.098
C10   -0.368  -0.548  1.329
C11   -0.017  -0.919  2.215
C12   0.620   -1.464  3.403
H13   -0.128  -2.153  -1.109
H14   0.653   -2.548  -2.771
H15   1.343   -0.139  -3.026
H16   1.428   0.823   -0.500
H17   -1.201  3.486   -0.868
H18   -1.293  -0.337  -0.658
H19   1.664   -1.286  3.622
H20   -0.044  -0.934  4.300
H21   0.363   -2.582  3.402